Calculated bonds broken and formed (isolated molecules, 298.15 K, bond dissociation enthalpies in kcal/mol, from a machine-learned potential, ±0.5 kcal/mol)

CN(C)C1OC1S + hydrogen chloride, Cl → CN(C)C1OC1Cl + hydrogen sulfide, S
Broken: C-S in CN(C)C1OC1S 77.9, Cl-H in hydrogen chloride, Cl 103.0
Formed: C-Cl in CN(C)C1OC1Cl 86.1, S-H in hydrogen sulfide, S 90.9
ΔH = 180.9 - 177.0 = 3.9 kcal/mol

COC(=O)C1OC1B(O)O + hydrogen peroxide, OO → OB(O)C1OC1O + COC(=O)O
Broken: C-C in COC(=O)C1OC1B(O)O 97.8, O-O in hydrogen peroxide, OO 50.1
Formed: C-O in OB(O)C1OC1O 105.7, C-O in COC(=O)O 111.9
ΔH = 147.9 - 217.6 = -69.7 kcal/mol

COCC1OC1C#N + chloromethane, CCl → CC1OC1C#N + COCCl
Broken: C-C in COCC1OC1C#N 93.2, C-Cl in chloromethane, CCl 83.6
Formed: C-C in CC1OC1C#N 98.6, C-Cl in COCCl 83.4
ΔH = 176.8 - 182.0 = -5.2 kcal/mol

COCC1OC1OC + chlorine, ClCl → COCCl + COC1OC1Cl
Broken: C-C in COCC1OC1OC 91.3, Cl-Cl in chlorine, ClCl 57.8
Formed: C-Cl in COCCl 83.4, C-Cl in COC1OC1Cl 88.5
ΔH = 149.1 - 171.9 = -22.8 kcal/mol

COCC1OC1Oc1ccccc1 + chlorine, ClCl → hydrogen chloride, Cl + COCC1OC1Oc1ccc(Cl)cc1
Broken: H-C in COCC1OC1Oc1ccccc1 113.6, Cl-Cl in chlorine, ClCl 57.8
Formed: H-Cl in hydrogen chloride, Cl 103.0, C-Cl in COCC1OC1Oc1ccc(Cl)cc1 97.3
ΔH = 171.4 - 200.3 = -28.9 kcal/mol